Electron affinities of radicals (calculated, gas phase, 298.15 K, from a machine-learned potential, ±0.03 eV)

radical,anion,electron affinity (eV)
N#CC([O])(CC(N)=O)c1ccc(C(F)(F)F)cc1,N#CC([O-])(CC(N)=O)c1ccc(C(F)(F)F)cc1,4.155
N#CC(O)([CH]C(N)=O)c1ccc(C(F)(F)F)cc1,N#CC(O)([CH-]C(N)=O)c1ccc(C(F)(F)F)cc1,2.903
N#CC(O)(CC([NH])=O)c1ccc(C(F)(F)F)cc1,N#CC(O)(CC([NH-])=O)c1ccc(C(F)(F)F)cc1,4.055
N#CC([O])(CC1CCC1)C(F)(F)F,N#CC([O-])(CC1CCC1)C(F)(F)F,3.604
N#CC([O])(CC=O)c1ccc(C(F)(F)F)cc1,N#CC([O-])(CC=O)c1ccc(C(F)(F)F)cc1,3.857
N#CC(O)([CH]C=O)c1ccc(C(F)(F)F)cc1,N#CC(O)([CH-]C=O)c1ccc(C(F)(F)F)cc1,3.320
N#CC([O])(CCCO)Oc1ccccc1,N#CC([O-])(CCCO)Oc1ccccc1,4.169
N#CC([O])(CCCO)[N+](=O)[O-],N#CC([O-])(CCCO)[N+](=O)[O-],4.581
N#CC([O])(CCN)c1ccc(F)cc1,N#CC([O-])(CCN)c1ccc(F)cc1,3.384